# Reaction energies (calculated, isolated molecules, 298.15 K, from a machine-learned potential, ±0.7 kcal/mol)

{"reaction": "C#Cc1ccnc(S(C)(=O)=O)c1 + nitric acid (O[N+](=O)[O-]) -> C#Cc1cc([N+](=O)[O-])nc(S(C)(=O)=O)c1 + water (O)", "heat_of_reaction_kcal_per_mol": -26.2, "gibbs_energy_of_reaction_kcal_per_mol": -24.8, "log10_k": 18.2}
{"reaction": "C#Cc1ccnc(S(C)(=O)=O)c1 + chlorine (ClCl) -> C#Cc1cc(S(C)(=O)=O)ncc1Cl + hydrogen chloride (Cl)", "heat_of_reaction_kcal_per_mol": -27.0, "gibbs_energy_of_reaction_kcal_per_mol": -26.5, "log10_k": 19.4}
{"reaction": "C#Cc1ccnc(S)c1 + nitric acid (O[N+](=O)[O-]) -> C#Cc1cc(S)ncc1[N+](=O)[O-] + water (O)", "heat_of_reaction_kcal_per_mol": -23.8, "gibbs_energy_of_reaction_kcal_per_mol": -22.4, "log10_k": 16.4}
{"reaction": "C#Cc1ccnc(S)c1 + hydrogen ([H][H]) -> C=Cc1ccnc(S)c1", "heat_of_reaction_kcal_per_mol": -42.0, "gibbs_energy_of_reaction_kcal_per_mol": -33.2, "log10_k": 24.4}
{"reaction": "C=Cc1cc(C(C)=O)ccn1 + hydrogen bromide (Br) -> CC(=O)c1ccnc(CCBr)c1", "heat_of_reaction_kcal_per_mol": -15.7, "gibbs_energy_of_reaction_kcal_per_mol": -4.7, "log10_k": 3.4}
{"reaction": "C=Cc1cc(C(C)=O)ccn1 + methylamine (CN) -> C=Cc1cc(C(C)=NC)ccn1 + water (O)", "heat_of_reaction_kcal_per_mol": -0.9, "gibbs_energy_of_reaction_kcal_per_mol": 0.1, "log10_k": -0.1}
{"reaction": "C=Cc1cc(C(C)C)ccn1 + hydrogen chloride (Cl) -> CC(C)c1ccnc(CCCl)c1", "heat_of_reaction_kcal_per_mol": -13.6, "gibbs_energy_of_reaction_kcal_per_mol": -2.8, "log10_k": 2.1}
{"reaction": "C=Cc1cc(C(C)C)ccn1 + chlorine (ClCl) -> C=Cc1cc(C(C)(C)Cl)ccn1 + hydrogen chloride (Cl)", "heat_of_reaction_kcal_per_mol": -30.5, "gibbs_energy_of_reaction_kcal_per_mol": -29.3, "log10_k": 21.4}
{"reaction": "C=Cc1cc(C)ccn1 + nitric acid (O[N+](=O)[O-]) -> C=Cc1nccc(C)c1[N+](=O)[O-] + water (O)", "heat_of_reaction_kcal_per_mol": -25.1, "gibbs_energy_of_reaction_kcal_per_mol": -23.4, "log10_k": 17.2}
{"reaction": "C=Cc1cc(C)ccn1 + chlorine (ClCl) -> C=Cc1cc(C)c(Cl)cn1 + hydrogen chloride (Cl)", "heat_of_reaction_kcal_per_mol": -29.5, "gibbs_energy_of_reaction_kcal_per_mol": -28.5, "log10_k": 20.9}
{"reaction": "C=Cc1cc(C2CC2)ccn1 + 1,3-butadiene (C=CC=C) -> C1=CCC(c2cc(C3CC3)ccn2)CC1", "heat_of_reaction_kcal_per_mol": -37.9, "gibbs_energy_of_reaction_kcal_per_mol": -23.1, "log10_k": 17.0}
{"reaction": "C=Cc1cc(C2CC2)ccn1 + chlorine (ClCl) -> C=Cc1nccc(C2CC2)c1Cl + hydrogen chloride (Cl)", "heat_of_reaction_kcal_per_mol": -27.1, "gibbs_energy_of_reaction_kcal_per_mol": -26.7, "log10_k": 19.6}
{"reaction": "C=Cc1cc(C=O)ccn1 + hydrogen chloride (Cl) -> O=Cc1ccnc(CCCl)c1", "heat_of_reaction_kcal_per_mol": -13.3, "gibbs_energy_of_reaction_kcal_per_mol": -2.7, "log10_k": 2.0}
{"reaction": "C=Cc1cc(C=O)ccn1 + methanol (CO) -> C=Cc1cc(C(O)OC)ccn1", "heat_of_reaction_kcal_per_mol": -10.0, "gibbs_energy_of_reaction_kcal_per_mol": 2.7, "log10_k": -2.0}
{"reaction": "C=Cc1cc(CO)ccn1 + water (O) -> OCCc1cc(CO)ccn1", "heat_of_reaction_kcal_per_mol": -9.1, "gibbs_energy_of_reaction_kcal_per_mol": 2.4, "log10_k": -1.8}
{"reaction": "C=Cc1cc(CO)ccn1 + hydrogen bromide (Br) -> OCc1ccnc(CCBr)c1", "heat_of_reaction_kcal_per_mol": -15.4, "gibbs_energy_of_reaction_kcal_per_mol": -4.7, "log10_k": 3.4}
{"reaction": "C=Cc1cc(Cc2ccccc2)ccn1 + methane (C) -> C=Cc1cc(C)ccn1 + toluene (Cc1ccccc1)", "heat_of_reaction_kcal_per_mol": 2.4, "gibbs_energy_of_reaction_kcal_per_mol": -1.5, "log10_k": 1.1}
{"reaction": "C=Cc1cc(Cc2ccccc2)ccn1 + chlorine (ClCl) -> C=Cc1cc(Cc2cccc(Cl)c2)ccn1 + hydrogen chloride (Cl)", "heat_of_reaction_kcal_per_mol": -29.4, "gibbs_energy_of_reaction_kcal_per_mol": -28.6, "log10_k": 21.0}
{"reaction": "C=Cc1cc(Cl)ccn1 + hydrogen chloride (Cl) -> ClCCc1cc(Cl)ccn1", "heat_of_reaction_kcal_per_mol": -13.3, "gibbs_energy_of_reaction_kcal_per_mol": -2.7, "log10_k": 2.0}
{"reaction": "C=Cc1cc(Cl)ccn1 + hydrogen chloride (Cl) -> CC(Cl)c1cc(Cl)ccn1", "heat_of_reaction_kcal_per_mol": -14.0, "gibbs_energy_of_reaction_kcal_per_mol": -3.3, "log10_k": 2.4}
{"reaction": "C=Cc1cc(N(C)C)ccn1 + bromine (BrBr) -> CN(C)c1ccnc(C(Br)CBr)c1", "heat_of_reaction_kcal_per_mol": -27.6, "gibbs_energy_of_reaction_kcal_per_mol": -16.2, "log10_k": 11.8}
{"reaction": "C=Cc1cc(N(C)C)ccn1 + hydrogen bromide (Br) -> CC(Br)c1cc(N(C)C)ccn1", "heat_of_reaction_kcal_per_mol": -16.5, "gibbs_energy_of_reaction_kcal_per_mol": -5.8, "log10_k": 4.3}
{"reaction": "C=Cc1cc(OC(C)=O)ccn1 + chlorine (ClCl) -> C=Cc1cc(OC(C)=O)c(Cl)cn1 + hydrogen chloride (Cl)", "heat_of_reaction_kcal_per_mol": -27.5, "gibbs_energy_of_reaction_kcal_per_mol": -26.9, "log10_k": 19.7}
{"reaction": "C=Cc1cc(OC(C)=O)ccn1 + water (O) -> C=Cc1cc(O)ccn1 + acetic acid (CC(=O)O)", "heat_of_reaction_kcal_per_mol": -3.6, "gibbs_energy_of_reaction_kcal_per_mol": -4.8, "log10_k": 3.5}